**Conformers (computed, gas phase, atoms numbered as in the SMILES, hydrogens last, machine-learned potential, ±0.4 kJ/mol)**

**N#CC[C@H](C=O)c1ccncc1**

conformer: shape, ΔE (kJ/mol)
- 1: C2-C3-C4-C5 -174°; C3-C4-C5-O6 -3°; C3-C4-C7-C8 -103°, 0.00
- 2: C2-C3-C4-C5 -70°; C3-C4-C5-O6 -14°; C3-C4-C7-C8 -113°, 3.67
- 3: C2-C3-C4-C5 68°; C3-C4-C5-O6 8°; C3-C4-C7-C8 -100°, 4.33
- 4: C2-C3-C4-C5 -66°; C3-C4-C5-O6 133°; C3-C4-C7-C8 -146°, 13.33

**COc1ccc([C@H](O)[C@H](O)CCN)cc1**

- 1: C1-O2-C3-C4 -2°; C5-C6-C7-O8 15°; C6-C7-O8-H22 -169°; C6-C7-C9-O10 179°; C7-C9-O10-H24 -158°; hydrogen bond O8-H···O10 2.15 Å; hydrogen bond O10-H···N13 1.89 Å, 0.00
- 2: C1-O2-C3-C4 2°; C5-C6-C7-O8 17°; C6-C7-O8-H22 -169°; C6-C7-C9-O10 179°; C7-C9-O10-H24 -158°; hydrogen bond O8-H···O10 2.15 Å; hydrogen bond O10-H···N13 1.89 Å, 0.07
- 3: C1-O2-C3-C4 0°; C5-C6-C7-O8 37°; C6-C7-O8-H22 44°; C6-C7-C9-O10 -63°; C7-C9-O10-H24 -81°; hydrogen bond O10-H···N13 1.96 Å, 14.82
- 4: C1-O2-C3-C4 -180°; C5-C6-C7-O8 39°; C6-C7-O8-H22 -142°; C6-C7-C9-O10 -43°; C7-C9-O10-H24 52°; hydrogen bond O8-H···N13 1.88 Å, 15.42
- 5: C1-O2-C3-C4 0°; C5-C6-C7-O8 45°; C6-C7-O8-H22 51°; C6-C7-C9-O10 -58°; C7-C9-O10-H24 64°, 20.91

**COc1ccc([C@H](O)[C@@H](O)CCN)cc1**

- 1: C1-O2-C3-C4 0°; C5-C6-C7-O8 43°; C6-C7-O8-H22 -163°; C6-C7-C9-O10 172°; C7-C9-O10-H24 165°; hydrogen bond O8-H···O10 2.07 Å; hydrogen bond O10-H···N13 1.92 Å, 0.00
- 2: C1-O2-C3-C4 -1°; C5-C6-C7-O8 -169°; C6-C7-O8-H22 168°; C6-C7-C9-O10 74°; C7-C9-O10-H24 27°; hydrogen bond O8-H···N13 1.82 Å; hydrogen bond O10-H···O8 2.09 Å, 6.21
- 3: C1-O2-C3-C4 -180°; C5-C6-C7-O8 -141°; C6-C7-O8-H22 -164°; C6-C7-C9-O10 176°; C7-C9-O10-H24 -167°; hydrogen bond O8-H···O10 2.13 Å; hydrogen bond O10-H···N13 2.19 Å, 8.41
- 4: C1-O2-C3-C4 -178°; C5-C6-C7-O8 59°; C6-C7-O8-H22 -85°; C6-C7-C9-O10 75°; C7-C9-O10-H24 153°; hydrogen bond O8-H···O10 2.09 Å; hydrogen bond O10-H···N13 1.88 Å, 8.41
- 5: C1-O2-C3-C4 0°; C5-C6-C7-O8 -132°; C6-C7-O8-H22 57°; C6-C7-C9-O10 176°; C7-C9-O10-H24 -45°; hydrogen bond O10-H···O8 2.13 Å, 15.38